## Enthalpies of isomers (computed, isolated molecules, 298.15 K)

### C10H11N3S2 (±0.7 kcal/mol)

isomer: enthalpy above the lowest of these (kcal/mol)
- NCc1nnc(CSc2ccccc2)s1: 0.0
- CN(CSc1ncccn1)c1ccsc1: 1.7

### C8H14F2 (±0.2 kcal/mol)

- C[C@@H]1CC[C@@](C)(C(F)F)C1: 0.0
- C[C@@H]1CC[C@](C)(C(F)F)C1: 0.0

### C14H19N3O2S (±0.3 kcal/mol)

- CCOc1nc2c([nH]1)[C@@]1(C#N)CC[C@@H](O)C[C@@H]1CCS2: 0.0
- CCOc1nc2c([nH]1)[C@@]1(C#N)CC[C@H](O)C[C@@H]1CCS2: 0.2
- CCOc1nc2c([nH]1)[C@@]1(C#N)CC[C@H](O)C[C@H]1CCS2: 1.0
- CCOc1nc2c([nH]1)[C@@]1(C#N)CC[C@@H](O)C[C@H]1CCS2: 1.5

### C14H11Cl2NO (±0.8 kcal/mol)

- O/N=C(\Cc1ccc(Cl)cc1)c1ccc(Cl)cc1: 0.0
- O=N[C@@H](Cc1ccc(Cl)cc1)c1ccc(Cl)cc1: 18.2

### C8H11NO3 (±0.2 kcal/mol)

- NC(=O)[C@@H]1C[C@@H](C=O)CCC1=O: 0.0
- NC(=O)[C@@H]1C[C@H](C=O)CCC1=O: 0.8

### C16H22N2O (±0.3 kcal/mol)

- O=C(Nc1ccccc1)N[C@@H]1CC[C@@H]2CCCC[C@H]21: 0.0
- O=C(Nc1ccccc1)N[C@@H]1CC[C@H]2CCCC[C@@H]21: 0.1
- O=C(Nc1ccccc1)N[C@@H]1CC[C@@H]2CCCC[C@@H]21: 0.7
- O=C(Nc1ccccc1)N[C@@H]1CC[C@H]2CCCC[C@H]21: 0.8